Calculated tautomers (gas phase, 298.15 K, ±0.3 kcal/mol):

| tautomer A | tautomer B | ΔH (A to B) (kcal/mol) | ΔG (A to B) (kcal/mol) | B at equilibrium (%) |
| --- | --- | --- | --- | --- |
| O=C1C=CN=NC1 | Oc1ccnnc1 | -22.4 | -21.4 | >99 |
| O=c1cc[nH]nc1 | Oc1ccnnc1 | 3.7 | 3.8 | <1 |